Distorted molecules, calculated positions (Å), displacements from the relaxed shape (Å), forces (kcal/mol/Å, ±0.2) and work on the way back, half of force times distance (kcal/mol). Atoms in the order of the SMILES, hydrogens last

CS[C@H](Cl)CCNC(C)=O

atom x y z dx dy dz Fx Fy Fz work
C1 -2.811 -0.800 -2.354 -0.008 -0.023 0.084 -21.1 60.8 -3.9 0.8
S2 -2.862 -0.835 -0.479 -0.059 -0.003 0.162 -6.2 -11.4 -63.1 4.9
C3 -1.122 -1.015 -0.334 -0.079 -0.133 0.007 20.8 93.5 1.6 7.0
Cl4 -0.382 -2.431 -1.136 -0.093 -0.031 -0.149 -1.2 3.0 20.7 1.5
C5 -0.895 -0.636 1.169 -0.111 0.113 0.023 169.5 -519.1 -70.5 39.5
C6 0.566 -0.878 1.541 -0.125 -0.038 0.015 35.8 53.1 -89.7 3.9
N7 1.528 0.075 0.672 -0.002 0.011 -0.094 8.7 -38.6 0.2 0.2
C8 1.671 1.380 1.003 0.109 -0.013 -0.039 -107.0 10.1 49.3 6.9
C9 2.454 2.171 0.165 -0.039 -0.051 -0.027 146.1 72.9 -57.4 3.9
O10 0.938 2.023 1.819 0.055 0.142 -0.110 30.1 -54.3 -16.3 2.1
H11 -2.313 -1.593 -2.811 0.045 0.089 0.033 11.8 -43.4 -0.5 1.7
H12 -2.262 0.074 -2.836 0.007 -0.026 -0.038 -14.1 -10.9 31.2 0.5
H13 -3.827 -0.729 -2.763 0.016 -0.015 -0.012 3.8 -4.6 8.9 0.0
H14 -0.655 -0.068 -0.864 -0.100 0.018 0.033 -16.9 -47.3 13.0 -0.6
H15 -1.202 0.133 1.318 -0.033 -0.090 -0.138 -152.7 371.3 83.7 20.0
H16 -1.378 -1.679 1.782 -0.040 -0.156 0.101 13.7 80.0 -29.0 8.0
H17 1.040 -1.825 1.343 -0.021 0.025 -0.023 -17.4 -13.9 -0.2 0.0
H18 0.704 -0.590 2.508 -0.085 0.004 -0.074 14.9 17.3 60.5 2.8
H19 2.182 -0.281 -0.129 0.093 0.019 -0.146 -45.6 14.1 55.2 6.0
H20 3.091 1.646 -0.631 0.126 -0.010 -0.022 -26.2 11.3 21.6 1.9
H21 3.296 2.731 0.782 0.033 0.090 -0.053 -37.0 -28.3 -18.8 1.4
H22 1.974 3.045 -0.293 0.045 -0.005 -0.062 -9.9 -15.9 3.3 0.3

Sum of the work: 112.8 kcal/mol. Energy above the relaxed shape: 105.2 kcal/mol

N[C@H](C(=O)NCOc1ccccc1)[C@H]1CO1

atom x y z dx dy dz Fx Fy Fz work
N1 -2.048 -1.615 0.919 0.000 0.000 0.000 0.1 1.5 0.0 0.0
C2 -1.291 -0.857 1.911 0.000 0.000 0.000 -1.9 1.6 3.4 0.0
C3 -0.845 0.495 1.361 0.000 0.000 0.000 -1.1 -14.7 8.7 0.0
O4 0.069 1.116 1.878 0.000 0.000 0.000 -0.3 -0.2 -1.8 0.0
N5 -1.553 0.923 0.290 0.000 0.000 0.000 24.7 -43.5 23.0 0.0
C6 -1.081 2.001 -0.415 0.174 -0.129 0.008 -176.6 114.7 -29.1 22.9
O7 -0.951 1.880 -1.780 0.000 0.000 0.000 36.0 -24.2 -1.2 0.0
C8 0.230 1.252 -2.077 0.000 0.000 0.000 8.7 -7.1 -24.4 0.0
C9 1.246 1.005 -1.160 0.000 0.000 0.000 0.5 -0.6 -1.0 0.0
C10 2.411 0.375 -1.596 0.000 0.000 0.000 0.1 -0.7 -1.0 0.0
C11 2.568 -0.006 -2.921 0.000 0.000 0.000 -0.6 0.4 0.3 0.0
C12 1.542 0.251 -3.829 0.000 0.000 0.000 -0.1 -0.1 -0.5 0.0
C13 0.377 0.873 -3.411 0.000 0.000 0.000 2.6 -0.9 0.5 0.0
C14 -0.100 -1.595 2.460 0.000 0.000 0.000 0.1 -0.2 -0.7 0.0
C15 0.204 -1.604 3.882 0.000 0.000 0.000 0.9 -0.3 0.1 0.0
O16 -0.441 -2.728 3.263 0.000 0.000 0.000 0.2 0.3 0.1 0.0
H17 -1.419 -1.984 0.215 0.000 0.000 0.000 0.3 -0.4 -0.5 0.0
H18 -2.476 -2.413 1.370 0.000 0.000 0.000 -0.2 0.0 0.0 0.0
H19 -1.966 -0.646 2.745 0.000 0.000 0.000 0.0 -0.9 0.1 0.0
H20 -2.281 0.307 -0.038 0.000 0.000 0.000 0.2 2.4 -3.9 0.0
H21 -2.129 2.775 -0.465 0.000 0.000 0.000 61.1 -36.1 8.3 0.0
H22 -0.445 2.636 0.099 0.000 0.000 0.000 44.6 9.2 19.0 0.0
H23 1.154 1.287 -0.121 0.000 0.000 0.000 1.3 -0.4 0.2 0.0
H24 3.199 0.184 -0.881 0.000 0.000 0.000 0.1 0.1 0.2 0.0
H25 3.474 -0.496 -3.246 0.000 0.000 0.000 0.3 0.0 0.0 0.0
H26 1.649 -0.036 -4.865 0.000 0.000 0.000 0.2 -0.2 -0.2 0.0
H27 -0.430 1.079 -4.100 0.000 0.000 0.000 0.0 0.1 -0.1 0.0
H28 0.708 -1.773 1.755 0.000 0.000 0.000 -0.4 0.0 0.4 0.0
H29 -0.420 -1.033 4.555 0.000 0.000 0.000 -0.3 0.2 0.3 0.0
H30 1.220 -1.784 4.209 0.000 0.000 0.000 -0.4 0.0 -0.1 0.0

Sum of the work: 22.9 kcal/mol. Energy above the relaxed shape: 26.6 kcal/mol

C[S@](=O)[C@@H]1NC(=O)[C@H]1C1CC1

atom x y z dx dy dz Fx Fy Fz work
C1 2.606 0.256 -1.529 -0.028 0.093 -0.095 27.9 -86.5 84.0 8.4
S2 1.244 -0.657 -2.304 -0.060 0.060 -0.041 29.5 3.5 -17.3 0.4
O3 0.675 0.352 -3.280 0.096 0.080 -0.188 -0.7 -22.1 44.8 5.1
C4 0.423 -0.859 -0.667 0.099 0.097 0.077 -141.6 0.1 -90.9 10.5
N5 -1.042 -1.549 -1.071 -0.081 0.023 -0.073 88.2 69.7 32.1 3.9
C6 -1.755 -0.465 -0.644 -0.049 0.029 -0.058 95.8 -26.9 42.9 4.0
O7 -2.896 -0.310 -0.491 -0.008 -0.003 0.015 -79.0 20.9 -1.2 -0.3
C8 -0.429 0.262 -0.134 0.004 -0.046 0.118 -6.9 20.5 -49.2 3.4
C9 -0.192 0.681 1.282 0.041 -0.033 0.105 -12.5 -10.6 -106.4 5.7
C10 -0.915 -0.119 2.191 -0.102 0.002 -0.094 117.1 -147.2 197.0 15.4
C11 -1.266 1.147 2.083 0.136 -0.080 0.113 -175.0 109.7 -106.8 22.3
H12 2.109 0.925 -0.911 -0.112 -0.116 0.030 -13.5 47.1 14.8 1.8
H13 3.307 0.601 -2.183 -0.030 0.135 0.023 29.0 30.1 -47.6 -1.0
H14 3.337 -0.326 -0.679 0.212 0.172 0.042 -52.4 17.1 -54.1 5.2
H15 0.923 -1.376 0.015 -0.024 0.089 0.021 57.7 -58.9 56.9 2.7
H16 -1.255 -2.406 -1.439 -0.034 0.025 0.015 -20.2 -53.9 -28.2 0.5
H17 -0.254 0.915 -0.972 0.063 -0.223 -0.021 -4.8 47.2 6.1 5.5
H18 0.657 1.192 1.437 -0.064 0.012 0.054 77.8 18.9 19.6 1.8
H19 -0.310 -0.204 3.251 -0.073 0.025 0.059 -31.5 -19.3 -57.9 0.8
H20 -1.484 -0.953 1.951 -0.087 0.035 -0.058 -19.8 -26.0 -12.8 -0.8
H21 -1.299 1.954 2.656 -0.079 -0.080 -0.007 21.6 62.2 72.7 3.6
H22 -2.221 1.228 1.514 0.139 -0.009 0.039 13.3 4.4 1.4 -0.9

Sum of the work: 98.1 kcal/mol. Energy above the relaxed shape: 101.8 kcal/mol

CC(=O)/N=C/C=C\S

atom x y z dx dy dz Fx Fy Fz work
C1 2.700 -0.023 -0.513 0.096 0.061 0.009 -3.3 58.2 16.8 -1.7
C2 1.494 0.627 -0.006 -0.019 -0.141 -0.056 -2.7 148.1 68.9 12.3
O3 1.657 1.761 0.582 -0.019 -0.139 0.140 -14.0 -74.8 -44.0 -2.3
N4 0.207 0.007 0.113 -0.055 -0.081 -0.017 38.2 1.5 -18.0 1.0
C5 -0.799 0.806 0.122 -0.019 -0.043 0.050 -14.8 42.6 -33.8 1.6
C6 -2.222 0.306 0.160 -0.086 -0.071 -0.013 191.1 -10.9 -6.5 7.8
C7 -2.490 -0.941 0.365 0.057 -0.039 0.023 -146.1 29.6 -18.2 5.0
S8 -1.544 -2.198 0.503 0.059 0.137 0.016 -1.7 -145.2 25.9 9.8
H9 2.619 -0.776 0.160 -0.162 0.151 0.014 37.4 -54.5 77.7 6.6
H10 2.444 -0.681 -1.195 0.155 -0.185 0.285 -22.8 -56.3 -112.9 12.6
H11 3.649 0.511 -0.678 0.137 0.014 -0.043 -22.4 -5.1 13.4 1.9
H12 -0.612 1.999 -0.093 0.029 0.077 -0.028 -11.9 -67.1 18.5 3.0
H13 -2.754 1.074 0.283 0.150 -0.060 0.184 -121.7 119.9 8.1 12.0
H14 -3.663 -1.066 0.300 -0.053 0.030 -0.092 55.2 -15.8 15.1 2.4
H15 -0.395 -1.790 0.147 0.023 -0.098 -0.221 39.2 29.8 -10.9 -0.2

Sum of the work: 71.8 kcal/mol. Energy above the relaxed shape: 77.6 kcal/mol